Effects of one substituent (calculated, isolated molecules, 298.15 K, from a machine-learned potential, ±0.02 eV):

Bond dissociation enthalpy

| substituent | molecule | product | bond dissociation enthalpy (eV) |
| --- | --- | --- | --- |
| nitro | CC(CCl)C[N+](=O)[O-] | C[CH]CCl + [CH2][N+](=O)[O-] | 3.807 |
| phenyl | CC(CCl)Cc1ccccc1 | C[CH]CCl + [CH2]c1ccccc1 | 3.303 |
| cyclopropyl | CC(CCl)CC1CC1 | C[CH]CCl + [CH2]C1CC1 | 3.670 |
| methylsulfonyl | CC(CCl)CS(C)(=O)=O | C[CH]CCl + [CH2]S(C)(=O)=O | 3.912 |
| acetoxy | CC(=O)OCC(C)CCl | [CH2]OC(C)=O + C[CH]CCl | 3.785 |
| isopropyl | CC(C)CC(C)CCl | [CH2]C(C)C + C[CH]CCl | 3.757 |
| carbamoyl | CC(CCl)CC(N)=O | C[CH]CCl + [CH2]C(N)=O | 3.690 |
| dimethylamino | CC(CCl)CN(C)C | C[CH]CCl + [CH2]N(C)C | 3.437 |
| aminomethyl | CC(CCl)CCN | C[CH]CCl + [CH2]CN | 3.797 |
| methylthio | CSCC(C)CCl | [CH2]SC + C[CH]CCl | 3.445 |
| bromo | CC(CCl)CBr | C[CH]CCl + [CH2]Br | 3.808 |
| tert-butyl | CC(CCl)CC(C)(C)C | C[CH]CCl + [CH2]C(C)(C)C | 3.679 |
| trifluoromethyl | CC(CCl)CC(F)(F)F | C[CH]CCl + [CH2]C(F)(F)F | 3.880 |
| methoxycarbonyl | COC(=O)CC(C)CCl | [CH2]C(=O)OC + C[CH]CCl | 3.657 |
| methoxy | COCC(C)CCl | [CH2]OC + C[CH]CCl | 3.683 |
| ethynyl | C#CCC(C)CCl | C#C[CH2] + C[CH]CCl | 3.334 |
| methyl | CCC(C)CCl | [CH2]C + C[CH]CCl | 3.738 |
| ethyl | CCCC(C)CCl | [CH2]CC + C[CH]CCl | 3.755 |
| hydroxymethyl | CC(CCl)CCO | C[CH]CCl + [CH2]CO | 3.795 |
| fluoro | CC(CF)CCl | C[CH]CCl + [CH2]F | 3.886 |
| H | CC(C)CCl | [CH3] + C[CH]CCl | 3.793 |
| carboxy | CC(CCl)CC(=O)O | C[CH]CCl + [CH2]C(=O)O | 3.654 |
| benzyl | CC(CCl)CCc1ccccc1 | C[CH]CCl + [CH2]Cc1ccccc1 | 3.803 |
| amino | CC(CN)CCl | C[CH]CCl + [CH2]N | 3.487 |
| chloro | CC(CCl)CCl | C[CH]CCl + [CH2]Cl | 3.753 |
| acetamido | CC(=O)NCC(C)CCl | [CH2]NC(C)=O + C[CH]CCl | 3.571 |
| cyano | CC(CCl)CC#N | C[CH]CCl + [CH2]C#N | 3.529 |
| vinyl | C=CCC(C)CCl | [CH2]C=C + C[CH]CCl | 3.163 |
| mercapto | CC(CS)CCl | C[CH]CCl + [CH2]S | 3.543 |
| formyl | CC(CCl)CC=O | C[CH]CCl + [CH2]C=O | 3.509 |
| acetyl | CC(=O)CC(C)CCl | [CH2]C(C)=O + C[CH]CCl | 3.581 |
| hydroxy | CC(CO)CCl | C[CH]CCl + [CH2]O | 3.673 |

Deprotonation enthalpy

| substituent | molecule | product | deprotonation enthalpy (eV) |
| --- | --- | --- | --- |
| vinyl | C=CC(N)C(=O)NCS(C)(=O)=O | C=C[C-](N)C(=O)NCS(C)(=O)=O | 14.896 |
| phenyl | CS(=O)(=O)CNC(=O)C(N)c1ccccc1 | CS(=O)(=O)CNC(=O)[C-](N)c1ccccc1 | 14.993 |
| mercapto | CS(=O)(=O)CNC(=O)C(N)S | CS(=O)(=O)CNC(=O)[C-](N)S | 15.171 |
| tert-butyl | CC(C)(C)C(N)C(=O)NCS(C)(=O)=O | CC(C)(C)[C-](N)C(=O)NCS(C)(=O)=O | 15.672 |
| carbamoyl | CS(=O)(=O)CNC(=O)C(N)C(N)=O | CS(=O)(=O)CNC(=O)[C-](N)C(N)=O | 14.622 |
| chloro | CS(=O)(=O)CNC(=O)C(N)Cl | CS(=O)(=O)CNC(=O)[C-](N)Cl | 15.299 |
| cyano | CS(=O)(=O)CNC(=O)C(N)C#N | CS(=O)(=O)CNC(=O)[C-](N)C#N | 14.366 |
| trifluoromethyl | CS(=O)(=O)CNC(=O)C(N)C(F)(F)F | CS(=O)(=O)CNC(=O)[C-](N)C(F)(F)F | 14.891 |
| benzyl | CS(=O)(=O)CNC(=O)C(N)Cc1ccccc1 | CS(=O)(=O)CNC(=O)[C-](N)Cc1ccccc1 | 15.475 |
| fluoro | CS(=O)(=O)CNC(=O)C(N)F | CS(=O)(=O)CNC(=O)[C-](N)F | 15.678 |
| hydroxymethyl | CS(=O)(=O)CNC(=O)C(N)CO | CS(=O)(=O)CNC(=O)[C-](N)CO | 15.433 |
| aminomethyl | CS(=O)(=O)CNC(=O)C(N)CN | CS(=O)(=O)CNC(=O)[C-](N)CN | 15.562 |
| amino | CS(=O)(=O)CNC(=O)C(N)N | CS(=O)(=O)CNC(=O)[C-](N)N | 15.678 |
| allyl | C=CCC(N)C(=O)NCS(C)(=O)=O | C=CC[C-](N)C(=O)NCS(C)(=O)=O | 15.586 |
| dimethylamino | CN(C)C(N)C(=O)NCS(C)(=O)=O | CN(C)[C-](N)C(=O)NCS(C)(=O)=O | 15.571 |
| acetyl | CC(=O)C(N)C(=O)NCS(C)(=O)=O | CC(=O)[C-](N)C(=O)NCS(C)(=O)=O | 14.475 |
| methylsulfonyl | CS(=O)(=O)CNC(=O)C(N)S(C)(=O)=O | CS(=O)(=O)CNC(=O)[C-](N)S(C)(=O)=O | 14.632 |
| methylthio | CSC(N)C(=O)NCS(C)(=O)=O | CS[C-](N)C(=O)NCS(C)(=O)=O | 15.209 |
| methoxy | COC(N)C(=O)NCS(C)(=O)=O | CO[C-](N)C(=O)NCS(C)(=O)=O | 15.668 |
| ethynyl | C#CC(N)C(=O)NCS(C)(=O)=O | C#C[C-](N)C(=O)NCS(C)(=O)=O | 14.832 |
| ethyl | CCC(N)C(=O)NCS(C)(=O)=O | CC[C-](N)C(=O)NCS(C)(=O)=O | 15.605 |
| formyl | CS(=O)(=O)CNC(=O)C(N)C=O | CS(=O)(=O)CNC(=O)[C-](N)C=O | 14.218 |
| acetoxy | CC(=O)OC(N)C(=O)NCS(C)(=O)=O | CC(=O)O[C-](N)C(=O)NCS(C)(=O)=O | 15.445 |
| acetamido | CC(=O)NC(N)C(=O)NCS(C)(=O)=O | CC(=O)N[C-](N)C(=O)NCS(C)(=O)=O | 15.295 |
| isopropyl | CC(C)C(N)C(=O)NCS(C)(=O)=O | CC(C)[C-](N)C(=O)NCS(C)(=O)=O | 15.604 |
| nitro | CS(=O)(=O)CNC(=O)C(N)[N+](=O)[O-] | CS(=O)(=O)CNC(=O)[C-](N)[N+](=O)[O-] | 13.978 |
| cyclopropyl | CS(=O)(=O)CNC(=O)C(N)C1CC1 | CS(=O)(=O)CNC(=O)[C-](N)C1CC1 | 15.542 |
| methoxycarbonyl | COC(=O)C(N)C(=O)NCS(C)(=O)=O | COC(=O)[C-](N)C(=O)NCS(C)(=O)=O | 14.521 |
| methyl | CC(N)C(=O)NCS(C)(=O)=O | C[C-](N)C(=O)NCS(C)(=O)=O | 15.656 |
| H | CS(=O)(=O)CNC(=O)CN | CS(=O)(=O)CNC(=O)[CH-]N | 15.623 |
| hydroxy | CS(=O)(=O)CNC(=O)C(N)O | CS(=O)(=O)CNC(=O)[C-](N)O | 15.650 |
| carboxy | CS(=O)(=O)CNC(=O)C(N)C(=O)O | CS(=O)(=O)CNC(=O)[C-](N)C(=O)O | 14.201 |